Bonds broken and formed, computed (isolated molecules, 298.15 K, bond dissociation enthalpies in kJ/mol, from a machine-learned potential, ±1.8 kJ/mol)

CCCC=CF + Br → CCCC=CBr + F: ΔH -25.4 kJ/mol
  broken: C-F in CCCC=CF 519.5, Br-H in Br 364.7
  formed: C-Br in CCCC=CBr 339.3, F-H in F 570.3